Bonds broken and formed (calculated, isolated molecules, 298.15 K, bond dissociation enthalpies in kJ/mol, ±2 kJ/mol)

C1CC(C2=NOCC2)C1 + OO -> OC1=NOCC1 + OC1CCC1: ΔH -233.9 kJ/mol
  broken: C-C in C1CC(C2=NOCC2)C1 447.4, O-O in OO 209.5
  formed: C-O in OC1=NOCC1 481.9, C-O in OC1CCC1 408.9

CC(=O)CC(O)N(C)C + Br -> CN(C)C(O)CBr + CC=O: ΔH 52.7 kJ/mol
  broken: C-C in CC(=O)CC(O)N(C)C 359.0, Br-H in Br 364.7
  formed: C-Br in CN(C)C(O)CBr 298.1, C-H in CC=O 372.9